# Calculated reaction thermochemistry (isolated molecules, 298.15 K, ±1.7 to 4 kJ/mol)

| reaction | type | ΔH (kJ/mol) | Gibbs energy of reaction (kJ/mol) | log10 K |
| --- | --- | --- | --- | --- |
| C=CC1CNC(CC)C1 + hydrogen bromide (Br) = CCC1CC(C(C)Br)CN1 | addition of hydrogen bromide to the C=C bond | -83.2 | -35.7 | 6.3 |
| C=CC1CNC(CC)C1 + 1,3-butadiene (C=CC=C) = CCC1CC(C2CC=CCC2)CN1 | Diels-Alder reaction with 1,3-butadiene | -164.7 | -101.8 | 17.8 |
| C=CC1CNC(CC)C1 + chlorine (ClCl) = C=CC1CNC(Cl)(CC)C1 + hydrogen chloride (Cl) | chlorination of a saturated carbon | -161.4 | -158.5 | 27.8 |
| C=CC1CNC(CC)C1 + chlorine (ClCl) = C=CC1CNC(CC)C1Cl + hydrogen chloride (Cl) | chlorination of a saturated carbon | -129.2 | -126.8 | 22.2 |
| C=CC1CNC(CC)C1 + methane (C) = C=CC1CNC(C)C1 + ethane (CC) | exchange of groups with methane | 11.6 | 7.4 | -1.3 |
| C=CC1CNC(CC)C1 + water (O) = CCC1CC(CCO)CN1 | addition of water to the C=C bond | -43.0 | 9.8 | -1.7 |
| C=CC1CNC(CC)C1 + water (O) = CCC1CC(C(C)O)CN1 | addition of water to the C=C bond | -63.5 | -12.7 | 2.2 |
| C=CC1CNC(CC)C1 + hydrogen ([H][H]) = CCC1CNC(CC)C1 | hydrogenation of the C=C bond | -125.3 | -88.4 | 15.5 |
| CC(=O)NCN(C)C(=O)CC1CC1 + water (O) = CNCNC(C)=O + carboxymethylcyclopropane (O=C(O)CC1CC1) | hydrolysis of the C(=O)-N bond | 31.5 | 22.2 | -3.9 |
| CC(=O)NCN(C)C(=O)CC1CC1 + hydrogen ([H][H]) = CCCCC(=O)N(C)CNC(C)=O | opening of the three-membered ring with hydrogen | -153.6 | -123.0 | 21.5 |
| CC(=O)NCN(C)C(=O)CC1CC1 + chlorine (ClCl) = CC(=O)NCN(C)C(=O)CC1(Cl)CC1 + hydrogen chloride (Cl) | chlorination of a saturated carbon | -120.2 | -115.9 | 20.3 |
| CC(=O)NCN(C)C(=O)CC1CC1 + methane (C) = CC(=O)NCN(C)C(C)=O + methylcyclopropane (CC1CC1) | exchange of groups with methane | 9.0 | -2.4 | 0.4 |
| CC(=O)NCN(C)C(=O)CC1CC1 + water (O) = acetic acid (CC(=O)O) + CN(CN)C(=O)CC1CC1 | hydrolysis of the C(=O)-N bond | 30.0 | 23.2 | -4.1 |
| CC(=O)NCN(C)C(=O)CC1CC1 + hydrogen ([H][H]) = CC(=O)NCN(C)C(=O)CC(C)C | opening of the three-membered ring with hydrogen | -161.5 | -128.2 | 22.5 |
| CC(=O)NCN(C)C(=O)CC1CC1 + methane (C) = CC(=O)NCN(C)C=O + ethylcyclopropane (CCC1CC1) | exchange of groups with methane | 27.3 | 17.0 | -3.0 |
| CC(=O)NCN(C)C(=O)CC1CC1 + chlorine (ClCl) = CN(CNC(=O)CCl)C(=O)CC1CC1 + hydrogen chloride (Cl) | chlorination of a saturated carbon | -106.1 | -100.3 | 17.6 |
| OC(O)CF + methane (C) = CC(O)O + fluoromethane (CF) | exchange of groups with methane | 15.2 | 9.9 | -1.7 |
| OC(O)CF + chlorine (ClCl) = OC(O)C(F)Cl + hydrogen chloride (Cl) | chlorination of a saturated carbon | -125.6 | -123.2 | 21.6 |
| OC(O)CF = OC=CF + water (O) | loss of water | 66.2 | 19.3 | -3.4 |
| OC(O)CF + methane (C) = CCF + OCO | exchange of groups with methane | 23.4 | 16.0 | -2.8 |
| OC(O)CF + chlorine (ClCl) = OC(O)(Cl)CF + hydrogen chloride (Cl) | chlorination of a saturated carbon | -139.9 | -137.8 | 24.1 |
| OC(O)CF = O=C(O)CF + hydrogen ([H][H]) | loss of hydrogen from the alcohol | 22.5 | -14.5 | 2.5 |
| [N-]=[N+]=Nc1cccc(C[N+](=O)[O-])c1 + acetylene (C#C) = O=[N+]([O-])Cc1cccc(-n2ccnn2)c1 | addition of acetylene to the azide | -263.6 | -210.2 | 36.8 |
| [N-]=[N+]=Nc1cccc(C[N+](=O)[O-])c1 + hydrogen ([H][H]) = Nc1cccc(C[N+](=O)[O-])c1 + nitrogen (N#N) | reduction of the azide with hydrogen | -332.2 | -340.5 | 59.7 |
| [N-]=[N+]=Nc1cccc(C[N+](=O)[O-])c1 + chlorine (ClCl) = [N-]=[N+]=Nc1ccc(Cl)c(C[N+](=O)[O-])c1 + hydrogen chloride (Cl) | chlorination of the aromatic ring | -114.1 | -111.2 | 19.5 |
| [N-]=[N+]=Nc1cccc(C[N+](=O)[O-])c1 + nitric acid (O[N+](=O)[O-]) = [N-]=[N+]=Nc1cccc(C[N+](=O)[O-])c1[N+](=O)[O-] + water (O) | nitration of the aromatic ring with nitric acid | -88.7 | -80.8 | 14.2 |
| [N-]=[N+]=Nc1cccc(C[N+](=O)[O-])c1 + nitric acid (O[N+](=O)[O-]) = [N-]=[N+]=Nc1ccc([N+](=O)[O-])c(C[N+](=O)[O-])c1 + water (O) | nitration of the aromatic ring with nitric acid | -111.3 | -102.6 | 18.0 |
| [N-]=[N+]=Nc1cccc(C[N+](=O)[O-])c1 + chlorine (ClCl) = [N-]=[N+]=Nc1cc(Cl)cc(C[N+](=O)[O-])c1 + hydrogen chloride (Cl) | chlorination of the aromatic ring | -117.8 | -115.3 | 20.2 |
| [N-]=[N+]=Nc1cccc(C[N+](=O)[O-])c1 + chlorine (ClCl) = [N-]=[N+]=Nc1cccc(C(Cl)[N+](=O)[O-])c1 + hydrogen chloride (Cl) | chlorination of a saturated carbon | -100.3 | -96.8 | 17.0 |
| [N-]=[N+]=Nc1cccc(C[N+](=O)[O-])c1 + 3 hydrogen ([H][H]) = [N-]=[N+]=Nc1cccc(CN)c1 + 2 water (O) | reduction of the nitro group with hydrogen | -437.5 | -424.3 | 74.3 |
| C=CC(OC(F)(F)F)SC=CC1CO1 + hydrogen chloride (Cl) = C=CC(OC(F)(F)F)SC(Cl)CC1CO1 | addition of hydrogen chloride to the C=C bond | -52.8 | -6.7 | 1.2 |
| C=CC(OC(F)(F)F)SC=CC1CO1 + water (O) = CC(O)C(OC(F)(F)F)SC=CC1CO1 | addition of water to the C=C bond | -55.0 | -6.7 | 1.2 |
| C=CC(OC(F)(F)F)SC=CC1CO1 + hydrogen ([H][H]) = CCC(OC(F)(F)F)SC=CC1CO1 | hydrogenation of the C=C bond | -132.9 | -96.5 | 16.9 |
| C=CC(OC(F)(F)F)SC=CC1CO1 + bromine (BrBr) = FC(F)(F)OC(SC=CC1CO1)C(Br)CBr | addition of bromine to the C=C bond | -105.7 | -53.9 | 9.4 |
| C=CC(OC(F)(F)F)SC=CC1CO1 + hydrogen ([H][H]) = C=CC(OC(F)(F)F)SCCC1CO1 | hydrogenation of the C=C bond | -117.0 | -81.4 | 14.3 |
| C=CC(OC(F)(F)F)SC=CC1CO1 + chlorine (ClCl) = C=CC(Cl)(OC(F)(F)F)SC=CC1CO1 + hydrogen chloride (Cl) | chlorination of a saturated carbon | -99.7 | -94.5 | 16.6 |
| C=CC(OC(F)(F)F)SC=CC1CO1 + methane (C) = propene (C=CC) + FC(F)(F)OCSC=CC1CO1 | exchange of groups with methane | 20.6 | 10.2 | -1.8 |
| C=CC(OC(F)(F)F)SC=CC1CO1 + 1,3-butadiene (C=CC=C) = FC(F)(F)OC(SC=CC1CO1)C1CC=CCC1 | Diels-Alder reaction with 1,3-butadiene | -172.7 | -108.4 | 19.0 |
| C=CC(CCl)CC(C=C)c1ccc(N)cc1 + chlorine (ClCl) = C=CC(CCl)CC(C=C)c1ccc(N)c(Cl)c1 + hydrogen chloride (Cl) | chlorination of the aromatic ring | -128.6 | -122.6 | 21.5 |
| C=CC(CCl)CC(C=C)c1ccc(N)cc1 + hydrogen ([H][H]) = C=CC(CC(CC)CCl)c1ccc(N)cc1 | hydrogenation of the C=C bond | -124.2 | -86.0 | 15.1 |
| C=CC(CCl)CC(C=C)c1ccc(N)cc1 + nitric acid (O[N+](=O)[O-]) = C=CC(CCl)CC(C=C)c1ccc(N)cc1[N+](=O)[O-] + water (O) | nitration of the aromatic ring with nitric acid | -116.2 | -107.5 | 18.8 |
| C=CC(CCl)CC(C=C)c1ccc(N)cc1 + hydrogen bromide (Br) = C=CC(CC(CCl)CCBr)c1ccc(N)cc1 | addition of hydrogen bromide to the C=C bond | -64.1 | -14.7 | 2.6 |
| C=CC(CCl)CC(C=C)c1ccc(N)cc1 + bromine (BrBr) = C=CC(CCl)CC(c1ccc(N)cc1)C(Br)CBr | addition of bromine to the C=C bond | -117.3 | -65.0 | 11.4 |
| C=CC(CCl)CC(C=C)c1ccc(N)cc1 + methane (C) = propene (C=CC) + C=CC(CCCCl)c1ccc(N)cc1 | exchange of groups with methane | 19.3 | 9.0 | -1.6 |
| C=CC(CCl)CC(C=C)c1ccc(N)cc1 + hydrogen chloride (Cl) = C=CC(CC(CCl)C(C)Cl)c1ccc(N)cc1 | addition of hydrogen chloride to the C=C bond | -70.1 | -22.3 | 3.9 |
| C=CC(CCl)CC(C=C)c1ccc(N)cc1 + water (O) = C=CC(CCl)CC(c1ccc(N)cc1)C(C)O | addition of water to the C=C bond | -52.8 | -4.9 | 0.9 |
| N#Cc1cocc1C(=O)O + chlorine (ClCl) = N#Cc1coc(Cl)c1C(=O)O + hydrogen chloride (Cl) | chlorination of the aromatic ring | -101.5 | -99.2 | 17.4 |
| N#Cc1cocc1C(=O)O + chlorine (ClCl) = N#Cc1c(C(=O)O)coc1Cl + hydrogen chloride (Cl) | chlorination of the aromatic ring | -104.7 | -103.0 | 18.0 |
| N#Cc1cocc1C(=O)O + nitric acid (O[N+](=O)[O-]) = N#Cc1c(C(=O)O)coc1[N+](=O)[O-] + water (O) | nitration of the aromatic ring with nitric acid | -77.1 | -71.9 | 12.6 |
| N#Cc1cocc1C(=O)O + methane (C) = hydrogen cyanide (C#N) + Cc1cocc1C(=O)O | exchange of groups with methane | 18.7 | 16.4 | -2.9 |
| N#Cc1cocc1C(=O)O + nitric acid (O[N+](=O)[O-]) = N#Cc1coc([N+](=O)[O-])c1C(=O)O + water (O) | nitration of the aromatic ring with nitric acid | -66.6 | -58.6 | 10.3 |
| N#Cc1cocc1C(=O)O + water (O) = NC(=O)c1cocc1C(=O)O | addition of water to the C≡N bond | -97.4 | -47.7 | 8.4 |
| N#Cc1cocc1C(=O)O + methanol (CO) = COC(=O)c1cocc1C#N + water (O) | esterification with methanol | -24.1 | -19.1 | 3.4 |
| N#Cc1cocc1C(=O)O + methane (C) = Cc1cocc1C#N + formic acid (O=CO) | exchange of groups with methane | 24.0 | 14.4 | -2.5 |